Calculated isomers of C20H23N3 (isolated molecules, 298.15 K, machine-learned potential, ±1.4 kJ/mol)

isomer	relative enthalpy (kJ/mol)
C#C[C@H]1CCC[C@@H]1[C@@](C)(C=C)c1cccc2c(NN)ccnc12	0.0
C#C[C@H]1CCC[C@@H]1[C@](C)(C=C)c1cccc2c(NN)ccnc12	0.2
C#C[C@H]1CCC[C@H]1[C@@](C)(C=C)c1cccc2c(NN)ccnc12	6.7
C#C[C@H]1CCC[C@H]1[C@](C)(C=C)c1cccc2c(NN)ccnc12	10.1